## Isomers (computed, gas phase, 298.15 K, ±0.2 kcal/mol)

### C9H16N2S

isomer,relative enthalpy (kcal/mol)
C1C[C@H]2N[C@H]3CCS[C@H]3[C@@H]2CN1,0.0
C1C[C@H]2N[C@@H]3CCS[C@H]3[C@@H]2CN1,10.9
C1C[C@H]2N[C@H]3CCS[C@@H]3[C@@H]2CN1,17.0
C1C[C@H]2N[C@H]3CCS[C@@H]3[C@H]2CN1,9.1

### C10H13NO3S

isomer,relative enthalpy (kcal/mol)
CO/C(CCC(=O)O)=N/Cc1cccs1,0.0
CO/C(CCC(=O)O)=N\Cc1cccs1,2.7

### C8H13NO2

isomer,relative enthalpy (kcal/mol)
CC(=O)C/C=C(\C)NC(C)=O,3.5
CC(=O)C/C=C(/C)NC(C)=O,0.0

### C12H23N7O2S3

isomer,relative enthalpy (kcal/mol)
NN[C@H]1CNC[C@H](SCc2ncns2)[C@@H]2CC[C@@H](S(N)(=O)=O)N[C@H]21,2.3
NN[C@H]1CNC[C@H](SCc2ncns2)[C@H]2CC[C@H](S(N)(=O)=O)N[C@H]21,2.3
NN[C@H]1CNC[C@H](SCc2ncns2)[C@@H]2CC[C@@H](S(N)(=O)=O)N[C@@H]21,0.0
NN[C@H]1CNC[C@H](SCc2ncns2)[C@H]2CC[C@@H](S(N)(=O)=O)N[C@H]21,0.3

### C14H29N3O2Si

isomer,relative enthalpy (kcal/mol)
C[C@H]1CC[C@H]([Si](C)(C)C)N(C/N=N\[C@@H]2CCOCO2)C1,6.3
C[C@H]1CC[C@H]([Si](C)(C)C)N(C/N=N/[C@H]2CCOCO2)C1,0.0
C[C@H]1CC[C@@H]([Si](C)(C)C)N(C/N=N/[C@H]2CCOCO2)C1,3.9

### C8H9ClO

isomer,relative enthalpy (kcal/mol)
C#CCC(=C)CO/C=C\Cl,0.0
C#CCC(=C)CO/C=C/Cl,0.8

### C8H14O3

isomer,relative enthalpy (kcal/mol)
CO[C@](O)(CC1CC1)[C@H]1CO1,0.0
CO[C@](O)(CC1CC1)[C@@H]1CO1,1.0

### C7H8N2O

isomer,relative enthalpy (kcal/mol)
CC#CC/C(CC#N)=N/O,0.1
CC#CC/C(CC#N)=N\O,0.0